## Conformers, calculated (isolated molecules, atoms numbered as in the SMILES, hydrogens last, ±0.004 eV)

### OC/C(=N/O)OC(F)(F)F

conformer  shape                                                                                                                       relative energy (eV)
1          H11-O1-C2-C3 15°; O1-C2-C3-N4 -7°; C3-N4-O5-H14 -179°; C2-C3-O6-C7 -35°; C3-O6-C7-F8 -172°; hydrogen bond O1-H···N4 2.07 Å  0.000
2          H11-O1-C2-C3 77°; O1-C2-C3-N4 115°; C3-N4-O5-H14 180°; C2-C3-O6-C7 -49°; C3-O6-C7-F8 74°                                    0.001
3          H11-O1-C2-C3 -11°; O1-C2-C3-N4 6°; C3-N4-O5-H14 -179°; C2-C3-O6-C7 -124°; C3-O6-C7-F8 18°; hydrogen bond O1-H···N4 2.12 Å   0.032
4          H11-O1-C2-C3 -67°; O1-C2-C3-N4 118°; C3-N4-O5-H14 180°; C2-C3-O6-C7 115°; C3-O6-C7-F8 -11°                                  0.040
5          H11-O1-C2-C3 -12°; O1-C2-C3-N4 6°; C3-N4-O5-H14 0°; C2-C3-O6-C7 42°; C3-O6-C7-F8 169°; hydrogen bond O1-H···N4 2.08 Å       0.073

### OC/C(=N\O)OC(F)(F)F

conformer  shape                                                                                                                      relative energy (eV)
1          H11-O1-C2-C3 61°; O1-C2-C3-N4 -59°; C3-N4-O5-H14 -179°; C2-C3-O6-C7 176°; C3-O6-C7-F8 63°; hydrogen bond O1-H···O5 2.12 Å  0.000
2          H11-O1-C2-C3 60°; O1-C2-C3-N4 132°; C3-N4-O5-H14 -177°; C2-C3-O6-C7 180°; C3-O6-C7-F8 62°                                  0.036
3          H11-O1-C2-C3 -72°; O1-C2-C3-N4 -134°; C3-N4-O5-H14 177°; C2-C3-O6-C7 70°; C3-O6-C7-F8 48°                                  0.102

### CS(=O)(=O)c1nc(C=O)co1

conformer  shape                               relative energy (eV)
1          C1-S2-C5-N6 0°; N6-C7-C8-O9 -180°   0.000
2          C1-S2-C5-N6 0°; N6-C7-C8-O9 0°      0.068
3          C1-S2-C5-N6 180°; N6-C7-C8-O9 180°  0.120
4          C1-S2-C5-N6 180°; N6-C7-C8-O9 0°    0.242

### CO[C@@]12NCN[C@@H](C[C@@H](C[C@@H]3CCO[C@@H]3C)NO)[C@@H]1[C@@H]2B(O)O

conformer  shape                                                                                                                                                              relative energy (eV)
1          C1-O2-C3-N4 -67°; N6-C7-C8-C9 -74°; C7-C8-C9-C10 -47°; C8-C9-C10-C11 -47°; C9-C10-C11-C12 -70°; hydrogen bond O22-H···N4 1.93 Å; hydrogen bond O23-H···O14 2.13 Å  0.000
2          C1-O2-C3-N4 76°; N6-C7-C8-C9 73°; C7-C8-C9-C10 178°; C8-C9-C10-C11 -73°; C9-C10-C11-C12 -65°; hydrogen bond O23-H···N4 1.90 Å                                      0.231
3          C1-O2-C3-N4 -61°; N6-C7-C8-C9 -64°; C7-C8-C9-C10 162°; C8-C9-C10-C11 -176°; C9-C10-C11-C12 -180°; hydrogen bond N6-H···O22 2.23 Å                                  0.235
4          C1-O2-C3-N4 65°; N6-C7-C8-C9 -60°; C7-C8-C9-C10 100°; C8-C9-C10-C11 -177°; C9-C10-C11-C12 180°; hydrogen bond N4-H···O22 2.12 Å                                    0.349
5          C1-O2-C3-N4 64°; N6-C7-C8-C9 -148°; C7-C8-C9-C10 168°; C8-C9-C10-C11 -178°; C9-C10-C11-C12 -179°; hydrogen bond N4-H···O23 2.24 Å                                  0.386

### CC(=O)[C@@](N)(C#N)CS(C)(=O)=O

conformer  shape                                                                                                      relative energy (eV)
1          C1-C2-C4-N5 -27°; C2-C4-N5-H16 168°; C2-C4-C8-S9 64°; C4-C8-S9-C10 -112°; hydrogen bond N5-H···O11 2.15 Å  0.000
2          C1-C2-C4-N5 170°; C2-C4-N5-H16 22°; C2-C4-C8-S9 60°; C4-C8-S9-C10 79°; hydrogen bond N5-H···O3 2.07 Å      0.004
3          C1-C2-C4-N5 -44°; C2-C4-N5-H16 69°; C2-C4-C8-S9 -173°; C4-C8-S9-C10 85°; hydrogen bond N5-H···O12 2.07 Å   0.015
4          C1-C2-C4-N5 -28°; C2-C4-N5-H16 68°; C2-C4-C8-S9 63°; C4-C8-S9-C10 -113°; hydrogen bond N5-H···O11 2.16 Å   0.040
5          C1-C2-C4-N5 172°; C2-C4-N5-H16 29°; C2-C4-C8-S9 168°; C4-C8-S9-C10 -89°                                    0.074

### C=C[C@@H]1C(=O)N[C@@H]1[S@@](C)=O

conformer  shape                                 relative energy (eV)
1          C1-C2-C3-C4 -14°; N6-C7-S8-C9 70°     0.000
2          C1-C2-C3-C4 -126°; N6-C7-S8-C9 -174°  0.022
3          C1-C2-C3-C4 -128°; N6-C7-S8-C9 65°    0.041
4          C1-C2-C3-C4 142°; N6-C7-S8-C9 -50°    0.061